Computed geometry and vibrations of CC#C/C(=C\[SiH3])C1CC1, C8H12Si (isolated molecules, Å, at the energy minimum):

21
C8H12Si
C -3.0137 -0.0275 2.0443
C -1.8623 -0.0690 1.1504
C -0.9017 -0.1096 0.4166
C 0.2402 -0.1713 -0.4483
C 1.2432 -1.0313 -0.1756
Si 1.2346 -2.1440 1.3126
C 0.2139 0.7692 -1.6023
C 0.8330 2.1360 -1.4417
C 1.4550 1.1221 -2.3613
H -3.2407 0.9973 2.3319
H -2.8174 -0.6018 2.9477
H -3.8926 -0.4468 1.5578
H 2.0758 -1.0625 -0.8700
H 0.0720 -3.0535 1.2946
H 1.1964 -1.3596 2.5631
H 2.4692 -2.9549 1.3024
H -0.7088 0.7458 -2.1665
H 1.3392 2.3290 -0.5079
H 0.3177 2.9799 -1.8734
H 2.3879 0.6790 -2.0491
H 1.3591 1.2734 -3.4254

Harmonic vibrations (cm^-1): 12, 40, 61, 96, 107, 147, 160, 243, 265, 319, 370, 414, 522, 582, 641, 676, 708, 779, 807, 835, 848, 886, 942, 950, 964, 964, 1007, 1051, 1054, 1056, 1082, 1112, 1133, 1180, 1203, 1233, 1309, 1416, 1424, 1472, 1490, 1490, 1515, 1617, 2246, 2248, 2249, 2292, 3048, 3122, 3125, 3147, 3152, 3155, 3164, 3235, 3248
Zero-point energy: 105.2 kcal/mol
Entropy at 298.15 K (vibrations below 60 cm^-1 counted as 60): 449.3 J/(mol K)
Rotational constants (GHz): 1.430, 0.962, 0.606